## Enthalpies of homolysis, calculated (gas phase, 298.15 K, from a machine-learned potential, ±1.9 kJ/mol)

### C=CC(N=C=O)C(=C)C

bond,radicals formed,enthalpy of homolysis (kJ/mol)
C-N,C=C[CH]C(=C)C + [N]=C=O,285
C-H,C=C[C](N=C=O)C(=C)C + [H] (hydrogen atom),305
C-C,C=C[CH]N=C=O + C=[C]C,330
C-C,[CH]=C (vinyl radical) + C=C(C)[CH]N=C=O,343
C-H,[CH2]C(=C)C(C=C)N=C=O + [H] (hydrogen atom),372
C-C,C=[C]C(C=C)N=C=O + [CH3] (methyl radical),424
C-H,C=[C]C(N=C=O)C(=C)C + [H] (hydrogen atom),457
C-H,[CH]=CC(N=C=O)C(=C)C + [H] (hydrogen atom),465
C-H,[CH]=C(C)C(C=C)N=C=O + [H] (hydrogen atom),470

### O=C(O)OCC1CC1

bond,radicals formed,enthalpy of homolysis (kJ/mol)
C-O,[O]C(=O)O + [CH2]C1CC1,368
C-H,O=C(O)O[CH]C1CC1 + [H] (hydrogen atom),406
C-C,[CH2]OC(=O)O + [CH]1CC1,417
C-O,O=[C]O + [O]CC1CC1,426
C-H,O=C(O)OC[C]1CC1 + [H] (hydrogen atom),450
C-H,O=C(O)OCC1[CH]C1 + [H] (hydrogen atom),456
O-H,[O]C(=O)OCC1CC1 + [H] (hydrogen atom),459
C-O,O=[C]OCC1CC1 + [OH] (hydroxyl radical),467

### C=CCC#CCCO

bond,radicals formed,enthalpy of homolysis (kJ/mol)
C-C,[CH2]C#CCC=C + [CH2]O,321
C-H,C=C[CH]C#CCCO + [H] (hydrogen atom),329
C-C,[CH]=C (vinyl radical) + [CH2]C#CCCO,374
C-H,C=CCC#C[CH]CO + [H] (hydrogen atom),379
C-H,C=CCC#CC[CH]O + [H] (hydrogen atom),400
C-O,[CH2]CC#CCC=C + [OH] (hydroxyl radical),403
O-H,C=CCC#CCC[O] + [H] (hydrogen atom),444
C-H,C=[C]CC#CCCO + [H] (hydrogen atom),457
C-C,[CH2]C=C (allyl radical) + [C]#CCCO,459
C-H,[CH]=CCC#CCCO + [H] (hydrogen atom),467
C-C,[C]#CCC=C + [CH2]CO,528

### CC(C)CNCCN

bond,radicals formed,enthalpy of homolysis (kJ/mol)
C-C,[CH2]NCC(C)C + [CH2]N,315
C-C,C[CH]C (isopropyl radical) + [CH2]NCCN,334
C-N,[CH2]C(C)C + [NH]CCN,346
C-N,CC(C)C[NH] + [CH2]CN,349
C-N,[CH2]CNCC(C)C + [NH2] (amino radical),363
C-C,[CH3] (methyl radical) + C[CH]CNCCN,372
C-H,CC(C)CN[CH]CN + [H] (hydrogen atom),377
C-H,CC(C)CNC[CH]N + [H] (hydrogen atom),384
C-H,CC(C)[CH]NCCN + [H] (hydrogen atom),388
N-H,CC(C)C[N]CCN + [H] (hydrogen atom),390
C-H,C[C](C)CNCCN + [H] (hydrogen atom),409
N-H,CC(C)CNCC[NH] + [H] (hydrogen atom),418
C-H,[CH2]C(C)CNCCN + [H] (hydrogen atom),425